# Proton affinities (calculated, isolated molecules, 298.15 K, from a machine-learned potential, ±0.6 kcal/mol)

## COc1csc(C(=O)Nc2nnoc2S)n1

ion formed	atom	proton affinity (kcal/mol)
COc1csc(C(=O)Nc2nnoc2S)[nH+]1	N	211.2
COc1csc(C(=O)Nc2[nH+]noc2S)n1	N	205.0
COc1csc(C(=[OH+])Nc2nnoc2S)n1	O	203.8
COc1csc(C(=O)Nc2n[nH+]oc2S)n1	N	198.6
C[OH+]c1csc(C(=O)Nc2nnoc2S)n1	O	176.0

## COP(=O)(OC)OC1CCCC1C(N)=O

ion formed	atom	proton affinity (kcal/mol)
COP(=O)(OC)OC1CCCC1C(N)=[OH+]	O	229.4
COP(=[OH+])(OC)OC1CCCC1C(N)=O	O	227.4

## NCC(CO)CC1CC1

ion formed	atom	proton affinity (kcal/mol)
[NH3+]CC(CO)CC1CC1	N	230.7